## Calculated conformers (gas phase, atoms numbered as in the SMILES, hydrogens last, ±0.4 kJ/mol)

### CC(=O)O[C@H](C)Cc1ccco1

conformer	shape	energy above the lowest (kJ/mol)
1	C1-C2-O4-C5 178°; C2-O4-C5-C6 -157°; O4-C5-C7-C8 -178°; C5-C7-C8-C9 88°	0.00
2	C1-C2-O4-C5 -178°; C2-O4-C5-C6 -84°; O4-C5-C7-C8 -63°; C5-C7-C8-C9 112°	0.07
3	C1-C2-O4-C5 179°; C2-O4-C5-C6 -81°; O4-C5-C7-C8 -176°; C5-C7-C8-C9 -115°	0.25
4	C1-C2-O4-C5 -180°; C2-O4-C5-C6 -156°; O4-C5-C7-C8 180°; C5-C7-C8-C9 -115°	0.53
5	C1-C2-O4-C5 -175°; C2-O4-C5-C6 -164°; O4-C5-C7-C8 53°; C5-C7-C8-C9 98°	0.79

### CC(=O)O[C@H](C)Cc1cccs1

conformer	shape	energy above the lowest (kJ/mol)
1	C1-C2-O4-C5 179°; C2-O4-C5-C6 -157°; O4-C5-C7-C8 -177°; C5-C7-C8-C9 -107°	0.00
2	C1-C2-O4-C5 -179°; C2-O4-C5-C6 -157°; O4-C5-C7-C8 -172°; C5-C7-C8-C9 73°	0.21
3	C1-C2-O4-C5 -178°; C2-O4-C5-C6 -159°; O4-C5-C7-C8 60°; C5-C7-C8-C9 97°	0.59
4	C1-C2-O4-C5 180°; C2-O4-C5-C6 -82°; O4-C5-C7-C8 -178°; C5-C7-C8-C9 -110°	1.18
5	C1-C2-O4-C5 -178°; C2-O4-C5-C6 -86°; O4-C5-C7-C8 -64°; C5-C7-C8-C9 88°	1.30

### CC(=O)OCC(=O)O[C@H](C)CC(C)C

conformer	shape	energy above the lowest (kJ/mol)
1	C1-C2-O4-C5 175°; C2-O4-C5-C6 -68°; O4-C5-C6-O7 -16°; C5-C6-O8-C9 -179°; C6-O8-C9-C10 -101°	0.00
2	C1-C2-O4-C5 174°; C2-O4-C5-C6 -71°; O4-C5-C6-O7 -7°; C5-C6-O8-C9 -179°; C6-O8-C9-C10 -155°	2.79
3	C1-C2-O4-C5 -174°; C2-O4-C5-C6 72°; O4-C5-C6-O7 8°; C5-C6-O8-C9 -179°; C6-O8-C9-C10 -154°	3.39
4	C1-C2-O4-C5 174°; C2-O4-C5-C6 -72°; O4-C5-C6-O7 -8°; C5-C6-O8-C9 179°; C6-O8-C9-C10 -82°	3.60
5	C1-C2-O4-C5 174°; C2-O4-C5-C6 -69°; O4-C5-C6-O7 -13°; C5-C6-O8-C9 180°; C6-O8-C9-C10 -88°	4.21

### CC(=O)OCC(=O)O[C@H](C)CC(F)(F)F

conformer	shape	energy above the lowest (kJ/mol)
1	C1-C2-O4-C5 175°; C2-O4-C5-C6 -70°; O4-C5-C6-O7 -11°; C5-C6-O8-C9 179°; C6-O8-C9-C10 -156°	0.00
2	C1-C2-O4-C5 179°; C2-O4-C5-C6 -67°; O4-C5-C6-O7 166°; C5-C6-O8-C9 179°; C6-O8-C9-C10 -83°	1.96
3	C1-C2-O4-C5 176°; C2-O4-C5-C6 -71°; O4-C5-C6-O7 -11°; C5-C6-O8-C9 178°; C6-O8-C9-C10 -83°	2.36
4	C1-C2-O4-C5 -175°; C2-O4-C5-C6 70°; O4-C5-C6-O7 11°; C5-C6-O8-C9 -177°; C6-O8-C9-C10 -160°	3.66
5	C1-C2-O4-C5 178°; C2-O4-C5-C6 -68°; O4-C5-C6-O7 169°; C5-C6-O8-C9 176°; C6-O8-C9-C10 -153°	3.92

### CC(=O)OCC(=O)O[C@H](C)CC1CC1

conformer	shape	energy above the lowest (kJ/mol)
1	C1-C2-O4-C5 175°; C2-O4-C5-C6 -71°; O4-C5-C6-O7 -6°; C5-C6-O8-C9 -177°; C6-O8-C9-C10 -159°	0.00
2	C1-C2-O4-C5 -174°; C2-O4-C5-C6 72°; O4-C5-C6-O7 8°; C5-C6-O8-C9 -179°; C6-O8-C9-C10 -155°	0.72
3	C1-C2-O4-C5 174°; C2-O4-C5-C6 -72°; O4-C5-C6-O7 -8°; C5-C6-O8-C9 -178°; C6-O8-C9-C10 -90°	1.52
4	C1-C2-O4-C5 178°; C2-O4-C5-C6 74°; O4-C5-C6-O7 -169°; C5-C6-O8-C9 177°; C6-O8-C9-C10 -82°	2.44
5	C1-C2-O4-C5 175°; C2-O4-C5-C6 -72°; O4-C5-C6-O7 175°; C5-C6-O8-C9 178°; C6-O8-C9-C10 -154°	3.13

### CC(=O)OCC(=O)O[C@H](C)C[C@H]1CO1

conformer	shape	energy above the lowest (kJ/mol)
1	C1-C2-O4-C5 -173°; C2-O4-C5-C6 71°; O4-C5-C6-O7 8°; C5-C6-O8-C9 180°; C6-O8-C9-C10 -80°	0.00
2	C1-C2-O4-C5 -175°; C2-O4-C5-C6 73°; O4-C5-C6-O7 5°; C5-C6-O8-C9 180°; C6-O8-C9-C10 -156°	0.89
3	C1-C2-O4-C5 174°; C2-O4-C5-C6 -71°; O4-C5-C6-O7 -9°; C5-C6-O8-C9 180°; C6-O8-C9-C10 -84°	1.33
4	C1-C2-O4-C5 174°; C2-O4-C5-C6 -71°; O4-C5-C6-O7 -9°; C5-C6-O8-C9 179°; C6-O8-C9-C10 -84°	1.89
5	C1-C2-O4-C5 178°; C2-O4-C5-C6 -69°; O4-C5-C6-O7 169°; C5-C6-O8-C9 177°; C6-O8-C9-C10 -82°	4.82